Conformers, calculated (gas phase, atoms numbered as in the SMILES, hydrogens last, from a machine-learned potential, ±0.4 kJ/mol):

CC(C)(C)[C@@H]1C(=O)N[C@@H]1[SiH3]:

{"conformer": "1", "shape": "C1-C2-C5-C6 164°", "relative_energy_kj_per_mol": 0.0}
{"conformer": "2", "shape": "C1-C2-C5-C6 51°", "relative_energy_kj_per_mol": 0.3}

CN([C@@H]1CCc2cn[nH]c2C1)[C@H](Cc1nnno1)c1ccncc1:

{"conformer": "1", "shape": "C1-N2-C3-C4 -172°; C1-N2-C12-C13 69°; N2-C12-C13-C14 51°; C12-C13-C14-N15 68°; N2-C12-C19-C20 71°", "relative_energy_kj_per_mol": 0.0}
{"conformer": "2", "shape": "C1-N2-C3-C4 -149°; C1-N2-C12-C13 75°; N2-C12-C13-C14 52°; C12-C13-C14-N15 67°; N2-C12-C19-C20 65°", "relative_energy_kj_per_mol": 0.7}
{"conformer": "3", "shape": "C1-N2-C3-C4 50°; C1-N2-C12-C13 -177°; N2-C12-C13-C14 -53°; C12-C13-C14-N15 87°; N2-C12-C19-C20 39°", "relative_energy_kj_per_mol": 1.0}
{"conformer": "4", "shape": "C1-N2-C3-C4 -51°; C1-N2-C12-C13 75°; N2-C12-C13-C14 54°; C12-C13-C14-N15 64°; N2-C12-C19-C20 89°", "relative_energy_kj_per_mol": 1.9}
{"conformer": "5", "shape": "C1-N2-C3-C4 58°; C1-N2-C12-C13 -174°; N2-C12-C13-C14 -172°; C12-C13-C14-N15 118°; N2-C12-C19-C20 -135°", "relative_energy_kj_per_mol": 2.1}

CCC(C)(C)C(N)=O:

{"conformer": "1", "shape": "C1-C2-C3-C4 -177°; C2-C3-C6-N7 127°; C3-C6-N7-H20 -2°", "relative_energy_kj_per_mol": 0.0}
{"conformer": "2", "shape": "C1-C2-C3-C4 -64°; C2-C3-C6-N7 58°; C3-C6-N7-H20 11°", "relative_energy_kj_per_mol": 2.3}
{"conformer": "3", "shape": "C1-C2-C3-C4 -61°; C2-C3-C6-N7 -180°; C3-C6-N7-H20 -179°", "relative_energy_kj_per_mol": 9.1}

CC(=O)C[C@@H]1CC[C@@H]1[C@@H]1CO1:

{"conformer": "1", "shape": "C1-C2-C4-C5 -166°; C2-C4-C5-C6 173°; C7-C8-C9-C10 28°", "relative_energy_kj_per_mol": 0.0}
{"conformer": "2", "shape": "C1-C2-C4-C5 -164°; C2-C4-C5-C6 172°; C7-C8-C9-C10 27°", "relative_energy_kj_per_mol": 0.0}
{"conformer": "3", "shape": "C1-C2-C4-C5 176°; C2-C4-C5-C6 -76°; C7-C8-C9-C10 32°", "relative_energy_kj_per_mol": 7.8}
{"conformer": "4", "shape": "C1-C2-C4-C5 -179°; C2-C4-C5-C6 173°; C7-C8-C9-C10 158°", "relative_energy_kj_per_mol": 10.7}

CC(=O)C[C@@H]1CC[C@@H]1[C@H]1CO1:

{"conformer": "1", "shape": "C1-C2-C4-C5 -156°; C2-C4-C5-C6 177°; C7-C8-C9-C10 118°", "relative_energy_kj_per_mol": 0.0}
{"conformer": "2", "shape": "C1-C2-C4-C5 -162°; C2-C4-C5-C6 -178°; C7-C8-C9-C10 -161°", "relative_energy_kj_per_mol": 3.1}
{"conformer": "3", "shape": "C1-C2-C4-C5 172°; C2-C4-C5-C6 -72°; C7-C8-C9-C10 112°", "relative_energy_kj_per_mol": 4.5}
{"conformer": "4", "shape": "C1-C2-C4-C5 179°; C2-C4-C5-C6 -71°; C7-C8-C9-C10 112°", "relative_energy_kj_per_mol": 4.5}

CC(=O)C[C@@H]1CC[C@H]1[C@@H]1CO1:

{"conformer": "1", "shape": "C1-C2-C4-C5 180°; C2-C4-C5-C6 -71°; C7-C8-C9-C10 -105°", "relative_energy_kj_per_mol": 0.0}
{"conformer": "2", "shape": "C1-C2-C4-C5 -178°; C2-C4-C5-C6 173°; C7-C8-C9-C10 142°", "relative_energy_kj_per_mol": 1.2}
{"conformer": "3", "shape": "C1-C2-C4-C5 103°; C2-C4-C5-C6 65°; C7-C8-C9-C10 -105°", "relative_energy_kj_per_mol": 1.7}
{"conformer": "4", "shape": "C1-C2-C4-C5 84°; C2-C4-C5-C6 166°; C7-C8-C9-C10 -160°", "relative_energy_kj_per_mol": 3.2}
{"conformer": "5", "shape": "C1-C2-C4-C5 -84°; C2-C4-C5-C6 -67°; C7-C8-C9-C10 -109°", "relative_energy_kj_per_mol": 3.8}